## Bonds broken and formed, calculated (gas phase, 298.15 K, bond dissociation enthalpies in kJ/mol, machine-learned potential, ±3 kJ/mol)

C#CC1(Oc2ccc(O)c(C)c2)CCNCC1Br + chlorine (ClCl) -> hydrogen chloride (Cl) + C#CC1(Oc2cc(C)c(O)c(Cl)c2)CCNCC1Br; broken H-C in C#CC1(Oc2ccc(O)c(C)c2)CCNCC1Br 474.7, Cl-Cl in chlorine (ClCl) 242.0; formed H-Cl in hydrogen chloride (Cl) 431.1, C-Cl in C#CC1(Oc2cc(C)c(O)c(Cl)c2)CCNCC1Br 415.7; ΔH 716.7 - 846.8 = -130.1 kJ/mol